# Enthalpies of isomers (calculated, isolated molecules, 298.15 K)

## C14H27N (±0.03 eV)

| isomer | relative enthalpy (eV) |
| --- | --- |
| CC(C)(C)[C@]1(C)C[C@@H]2CCCC[C@H]2CN1 | 0.000 |
| C[C@H](CNC1CCCC1)C1CCCCC1 | 0.444 |

## C10H12O2S (±0.01 eV)

| isomer | relative enthalpy (eV) |
| --- | --- |
| C=C[C@H](O)OC/C=C/c1cccs1 | 0.000 |
| C=C[C@H](O)OC/C=C\c1cccs1 | 0.093 |

## C13H22BFN4O4Si (±0.015 eV)

| isomer | relative enthalpy (eV) |
| --- | --- |
| C[Si](C)(CF)[C@]12CCCCC[C@H]1[C@]2(B(O)O)C(=O)Nc1nnon1 | 0.000 |
| C[Si](C)(CF)[C@]12CCCCC[C@H]1[C@@]2(B(O)O)C(=O)Nc1nnon1 | 0.114 |
| C[Si](C)(CF)[C@]12CCCCC[C@@H]1[C@]2(B(O)O)C(=O)Nc1nnon1 | 0.483 |